Geometry and vibrations, calculated (isolated molecules, Å, at the energy minimum):

**O=[N+]([O-])[C@@H]1CC[C@H](Cl)CC1, C6H10ClNO2**

20
O=[N+]([O-])[C@@H]1CC[C@H](Cl)CC1
O -1.53 -2.25 -2.12
N -1.09 -1.12 -1.96
O -1.08 -0.24 -2.80
C -0.50 -0.80 -0.61
C -1.28 0.34 0.02
C -0.68 0.68 1.38
C 0.80 1.00 1.29
Cl 1.04 2.56 0.42
C 1.57 -0.11 0.58
C 0.97 -0.45 -0.78
H -0.62 -1.72 -0.04
H -1.23 1.21 -0.64
H -2.33 0.06 0.13
H -0.79 -0.17 2.05
H -1.21 1.52 1.82
H 1.22 1.17 2.28
H 1.54 -0.99 1.23
H 2.62 0.18 0.47
H 1.51 -1.28 -1.23
H 1.05 0.41 -1.45

Vibrational wavenumbers, cm⁻¹: 15, 71, 185, 192, 207, 299, 342, 369, 381, 468, 531, 587, 707, 727, 780, 800, 845, 897, 934, 943, 955, 1040, 1054, 1100, 1112, 1115, 1174, 1224, 1242, 1284, 1307, 1331, 1338, 1362, 1383, 1391, 1392, 1397, 1418, 1480, 1492, 1496, 1512, 1610, 3026, 3031, 3063, 3064, 3096, 3106, 3106, 3113, 3118, 3125
Zero-point energy: 433 kJ/mol
Entropy at 298.15 K (vibrations below 60 cm^-1 counted as 60): 399.3 J/(mol K)
Rotational constants (GHz): 2.292, 0.667, 0.651

**O=[N+]([O-])[C@@H]1CC[C@@H](Cl)CC1, C6H10ClNO2**

20
O=[N+]([O-])[C@@H]1CC[C@@H](Cl)CC1
O 0.53 -2.69 2.13
N 0.47 -1.47 2.00
O 0.62 -0.66 2.90
C 0.17 -0.94 0.63
C 1.32 -0.06 0.18
C 1.02 0.52 -1.20
C -0.29 1.29 -1.17
Cl -0.65 1.96 -2.79
C -1.44 0.42 -0.71
C -1.14 -0.16 0.67
H 0.08 -1.82 0.01
H 2.25 -0.63 0.15
H 1.46 0.74 0.90
H 1.83 1.17 -1.53
H 0.93 -0.28 -1.94
H -0.19 2.16 -0.52
H -2.36 1.00 -0.68
H -1.59 -0.38 -1.44
H -1.05 0.63 1.41
H -1.95 -0.82 0.99

Vibrational wavenumbers, cm⁻¹: 25, 71, 172, 209, 226, 264, 275, 344, 427, 459, 470, 532, 731, 745, 788, 809, 857, 914, 922, 944, 995, 1033, 1044, 1079, 1122, 1143, 1183, 1242, 1246, 1278, 1308, 1324, 1331, 1343, 1382, 1388, 1392, 1393, 1417, 1491, 1498, 1504, 1513, 1610, 3044, 3045, 3054, 3055, 3078, 3098, 3104, 3111, 3112, 3122
Zero-point energy: 432 kJ/mol
Entropy at 298.15 K (vibrations below 60 cm^-1 counted as 60): 402.2 J/(mol K)
Rotational constants (GHz): 3.317, 0.526, 0.500

**N#C[C@](O)(CC(N)=O)C(F)(F)F, C5H5F3N2O2**

17
N#C[C@](O)(CC(N)=O)C(F)(F)F
N -1.93 -0.62 -1.92
C -0.89 -0.38 -1.47
C 0.42 -0.08 -0.82
O 1.29 -1.16 -0.89
C 0.15 0.39 0.62
C -0.46 -0.74 1.42
N -1.43 -0.39 2.29
O -0.07 -1.89 1.30
C 1.09 1.06 -1.61
F 0.29 2.14 -1.64
F 2.23 1.41 -1.04
F 1.34 0.70 -2.86
H 1.00 -1.76 -0.18
H -0.48 1.28 0.61
H 1.12 0.64 1.06
H -1.87 -1.12 2.82
H -1.81 0.53 2.31

Vibrational wavenumbers, cm⁻¹: 39, 70, 79, 130, 138, 188, 256, 280, 305, 327, 352, 413, 431, 453, 532, 551, 563, 601, 620, 666, 684, 749, 794, 882, 927, 1006, 1086, 1124, 1177, 1228, 1263, 1279, 1303, 1310, 1437, 1471, 1491, 1636, 1750, 2289, 3075, 3136, 3565, 3605, 3747
Zero-point energy: 293 kJ/mol
Entropy at 298.15 K (vibrations below 60 cm^-1 counted as 60): 446.3 J/(mol K)
Rotational constants (GHz): 1.520, 0.671, 0.627

**CN(C)c1ccnc(C(=O)O)c1, C8H10N2O2**

22
CN(C)c1ccnc(C(=O)O)c1
C -1.22 0.31 -2.56
N -0.35 0.75 -1.48
C -0.10 2.17 -1.33
C -0.13 -0.08 -0.43
C -0.53 -1.43 -0.44
C -0.25 -2.24 0.64
N 0.38 -1.83 1.74
C 0.75 -0.54 1.76
C 1.45 -0.09 3.01
O 1.84 1.04 3.18
O 1.59 -1.05 3.91
C 0.53 0.36 0.74
H -1.25 1.09 -3.32
H -0.83 -0.59 -3.02
H -2.24 0.12 -2.21
H -0.29 2.66 -2.28
H 0.94 2.35 -1.06
H -0.74 2.62 -0.56
H -1.06 -1.85 -1.28
H -0.56 -3.28 0.63
H 1.19 -1.85 3.52
H 0.86 1.37 0.87

Vibrational wavenumbers, cm⁻¹: 68, 73, 96, 137, 151, 164, 197, 270, 287, 341, 416, 436, 473, 547, 566, 576, 681, 727, 748, 766, 804, 836, 870, 896, 985, 991, 1019, 1090, 1124, 1142, 1154, 1159, 1203, 1266, 1267, 1318, 1350, 1412, 1420, 1453, 1480, 1496, 1500, 1503, 1522, 1529, 1557, 1594, 1662, 1832, 3009, 3016, 3086, 3095, 3146, 3156, 3183, 3230, 3240, 3578
Zero-point energy: 466 kJ/mol
Entropy at 298.15 K (vibrations below 60 cm^-1 counted as 60): 439.3 J/(mol K)
Rotational constants (GHz): 1.902, 0.592, 0.455

**CCN[C@H](Oc1ccccc1)C(=O)O, C10H13NO3**

27
CCN[C@H](Oc1ccccc1)C(=O)O
C 1.12 -1.64 2.63
C 2.09 -1.32 1.50
N 2.11 0.11 1.20
C 0.92 0.63 0.64
O 0.66 0.03 -0.63
C -0.63 0.01 -1.10
C -1.67 0.78 -0.57
C -2.94 0.68 -1.14
C -3.18 -0.16 -2.22
C -2.13 -0.91 -2.75
C -0.86 -0.82 -2.19
C 1.07 2.14 0.48
O 0.33 2.95 0.98
O 2.13 2.45 -0.28
H 1.22 -2.69 2.91
H 1.33 -1.03 3.50
H 0.09 -1.48 2.33
H 1.85 -1.91 0.62
H 3.10 -1.58 1.81
H 2.89 0.35 0.60
H 0.08 0.45 1.30
H -1.50 1.46 0.25
H -3.74 1.27 -0.72
H -4.17 -0.22 -2.65
H -2.30 -1.56 -3.59
H -0.03 -1.40 -2.59
H 2.16 3.42 -0.32

Vibrational wavenumbers, cm⁻¹: 13, 38, 53, 68, 104, 139, 169, 208, 257, 262, 289, 379, 401, 420, 473, 513, 527, 590, 620, 629, 651, 705, 749, 766, 785, 812, 842, 862, 904, 911, 928, 982, 999, 1002, 1020, 1049, 1076, 1107, 1121, 1164, 1170, 1200, 1214, 1238, 1264, 1324, 1327, 1350, 1362, 1372, 1395, 1405, 1427, 1492, 1502, 1510, 1522, 1531, 1534, 1637, 1651, 1826, 3021, 3045, 3090, 3105, 3122, 3131, 3184, 3192, 3204, 3211, 3216, 3550, 3771
Zero-point energy: 584 kJ/mol
Entropy at 298.15 K (vibrations below 60 cm^-1 counted as 60): 486.7 J/(mol K)
Rotational constants (GHz): 0.965, 0.463, 0.380

**COC(=O)c1cccc(NC(=O)N[C@H]2CCCc3cc[nH]c32)c1, C17H19N3O3**

42
COC(=O)c1cccc(NC(=O)N[C@H]2CCCc3cc[nH]c32)c1
C -4.53 -6.11 1.19
O -4.19 -4.98 0.38
C -3.36 -4.11 0.96
O -2.94 -4.25 2.09
C -3.03 -2.96 0.08
C -3.54 -2.83 -1.21
C -3.18 -1.73 -1.97
C -2.31 -0.76 -1.47
C -1.79 -0.90 -0.18
N -0.92 0.02 0.41
C -0.34 1.13 -0.16
O -0.58 1.52 -1.29
N 0.51 1.80 0.69
C 1.31 2.90 0.14
C 1.95 3.70 1.29
C 3.21 3.03 1.83
C 4.31 2.99 0.77
C 3.75 2.45 -0.51
C 4.39 1.90 -1.65
C 3.41 1.56 -2.55
N 2.20 1.90 -2.01
C 2.40 2.44 -0.77
C -2.16 -2.00 0.59
H -3.64 -6.67 1.45
H -5.03 -5.78 2.10
H -5.20 -6.71 0.59
H -4.21 -3.58 -1.60
H -3.57 -1.62 -2.97
H -2.04 0.09 -2.07
H -0.72 -0.14 1.38
H 0.97 1.24 1.39
H 0.61 3.53 -0.39
H 1.21 3.83 2.08
H 2.21 4.69 0.91
H 2.99 2.01 2.16
H 3.56 3.58 2.71
H 5.15 2.37 1.11
H 4.71 4.00 0.62
H 5.45 1.76 -1.80
H 3.47 1.11 -3.53
H 1.28 1.72 -2.39
H -1.77 -2.14 1.59

Vibrational wavenumbers, cm⁻¹: 10, 24, 42, 47, 67, 86, 108, 116, 141, 162, 163, 181, 206, 213, 242, 253, 286, 291, 344, 349, 371, 399, 420, 436, 438, 490, 506, 515, 548, 552, 583, 621, 650, 676, 682, 696, 696, 731, 756, 769, 774, 807, 827, 833, 852, 866, 883, 902, 912, 927, 940, 942, 990, 1005, 1007, 1014, 1029, 1079, 1083, 1101, 1111, 1114, 1122, 1144, 1178, 1187, 1188, 1196, 1208, 1223, 1232, 1240, 1260, 1290, 1295, 1323, 1337, 1341, 1351, 1364, 1375, 1385, 1404, 1449, 1452, 1480, 1483, 1488, 1496, 1501, 1501, 1508, 1518, 1524, 1528, 1581, 1630, 1640, 1661, 1742, 1776, 3011, 3018, 3042, 3066, 3072, 3082, 3087, 3094, 3148, 3180, 3181, 3194, 3228, 3242, 3257, 3271, 3597, 3631, 3632
Zero-point energy: 906 kJ/mol
Entropy at 298.15 K (vibrations below 60 cm^-1 counted as 60): 620.7 J/(mol K)
Rotational constants (GHz): 0.631, 0.094, 0.090